Bonds broken and formed (computed, gas phase, 298.15 K, bond dissociation enthalpies in kJ/mol, from a machine-learned potential, ±2 kJ/mol):

O=Cc1cc(O)nc([N+](=O)[O-])c1 + CCl -> C + O=Cc1cc([N+](=O)[O-])nc(O)c1Cl; broken H-C in O=Cc1cc(O)nc([N+](=O)[O-])c1 487.9, C-Cl in CCl 349.7; formed H-C in C 438.0, C-Cl in O=Cc1cc([N+](=O)[O-])nc(O)c1Cl 400.7; ΔH 837.6 - 838.7 = -1.1 kJ/mol

O=[N+]([O-])c1cc(C2CC2)nc(C(F)(F)F)c1 + Cl -> O=[N+]([O-])c1cc(C(F)(F)F)nc(C2(Cl)CC2)c1 + [H][H]; broken C-H in O=[N+]([O-])c1cc(C2CC2)nc(C(F)(F)F)c1 425.0, Cl-H in Cl 431.1; formed C-Cl in O=[N+]([O-])c1cc(C(F)(F)F)nc(C2(Cl)CC2)c1 349.2, H-H in [H][H] 435.4; ΔH 856.1 - 784.6 = 71.5 kJ/mol

Brc1cnc(C2CC2)cn1 + Br -> BrC1CC1 + Brc1cnccn1; broken C-C in Brc1cnc(C2CC2)cn1 463.4, Br-H in Br 364.7; formed C-Br in BrC1CC1 324.3, C-H in Brc1cnccn1 455.3; ΔH 828.1 - 779.6 = 48.5 kJ/mol

C#Cc1cnc(C#C)cn1 + OO -> C#CO + C#Cc1cnc(O)cn1; broken C-C in C#Cc1cnc(C#C)cn1 559.3, O-O in OO 209.5; formed C-O in C#CO 512.3, C-O in C#Cc1cnc(O)cn1 480.6; ΔH 768.8 - 992.9 = -224.1 kJ/mol

C#Cc1cnc(C#N)cn1 + CCl -> C#CC + N#Cc1cnc(Cl)cn1; broken C-C in C#Cc1cnc(C#N)cn1 559.3, C-Cl in CCl 349.7; formed C-C in C#CC 528.0, C-Cl in N#Cc1cnc(Cl)cn1 386.8; ΔH 909.0 - 914.8 = -5.8 kJ/mol

C#Cc1cnc(C=C)cn1 + BrBr -> C=CBr + C#Cc1cnc(Br)cn1; broken C-C in C#Cc1cnc(C=C)cn1 475.9, Br-Br in BrBr 192.5; formed C-Br in C=CBr 333.9, C-Br in C#Cc1cnc(Br)cn1 323.7; ΔH 668.4 - 657.6 = 10.8 kJ/mol